Calculated positions (Å) and forces (kcal/mol/Å, ±0.2), distorted molecules. Atoms in the order of the SMILES, hydrogens last

# C#CCC(=O)OC(=O)CCO

Energy above the relaxed shape: 100.2 kcal/mol

{"atoms": ["C", "C", "C", "C", "O", "O", "C", "O", "C", "C", "O", "H", "H", "H", "H", "H", "H", "H", "H"],
 "positions": [[-2.165, -1.663, 0.095], [-1.445, -1.625, -0.859], [-0.426, -1.819, -1.897], [0.082, -0.27, -2.297], [0.119, -0.015, -3.448], [0.091, 0.766, -1.367], [0.594, 0.461, -0.096], [1.267, -0.473, -0.221], [0.159, 1.451, 0.801], [0.655, 1.161, 2.225], [2.183, 1.303, 2.283], [-3.018, -1.665, 0.731], [-0.897, -2.178, -2.931], [0.352, -2.131, -1.59], [0.544, 2.596, 0.46], [-0.976, 1.407, 0.873], [0.3, 1.985, 2.956], [0.36, 0.266, 2.518], [2.493, 0.393, 1.584]],
 "forces": [[-31.8, 4.7, 15.6], [32.3, -26.3, -23.9], [-241.3, 174.7, -126.8], [-48.5, -29.8, 8.0], [16.7, 14.2, -21.8], [-31.9, 19.0, -19.1], [-39.4, 22.9, -138.9], [88.9, -89.6, 84.3], [-13.8, 92.5, 77.8], [73.2, 146.0, -11.8], [-27.6, -108.4, -77.1], [4.9, 1.2, 5.4], [32.1, 11.1, 57.9], [226.1, -125.9, 88.7], [-27.4, -77.8, 15.6], [29.9, 7.1, -13.5], [10.6, -34.4, -28.5], [-26.2, -95.1, 35.1], [-27.0, 93.9, 73.3]]}

# O/C(=C\F)Cc1cccs1

Energy above the relaxed shape: 139.6 kcal/mol

{"atoms": ["O", "C", "C", "F", "C", "C", "C", "C", "C", "S", "H", "H", "H", "H", "H", "H", "H"],
 "positions": [[-1.225, -1.704, 2.169], [-0.865, -1.206, 1.269], [-1.141, -1.804, -0.1], [-1.933, -2.841, -0.226], [-0.105, -0.061, 1.446], [0.294, 0.789, 0.139], [1.593, 0.651, -0.366], [1.503, 1.397, -1.693], [0.434, 2.171, -1.775], [-0.628, 1.87, -0.675], [-1.864, -2.668, 2.115], [-0.728, -1.466, -1.098], [0.885, -0.054, 2.095], [-0.822, 0.663, 2.046], [2.483, -0.08, -0.13], [2.385, 1.649, -2.339], [0.239, 2.883, -2.607]],
 "forces": [[-250.5, -337.3, 486.2], [114.9, 84.1, -580.5], [75.2, 110.0, 44.7], [-31.1, -41.7, 16.8], [53.6, 176.3, 11.4], [62.9, -87.2, 82.4], [-12.3, 1.7, -79.0], [115.6, -18.5, 39.5], [31.4, 52.5, -118.7], [-126.4, 5.6, 79.3], [64.4, 95.9, -9.5], [-12.1, -2.3, 39.3], [-46.9, -16.5, -27.4], [31.2, -26.6, -16.2], [-52.5, 37.3, -2.9], [-19.9, -18.3, 14.0], [2.5, -14.8, 20.5]]}